Calculated electron affinities of radicals (gas phase, 298.15 K, ±0.6 kcal/mol)

radical: anion, electron affinity (kcal/mol)
- [C]#Cc1ncc(C=O)cn1: [C-]#Cc1ncc(C=O)cn1, 90.2
- O=S(=O)(C1=NN=N[N]1)N(COC1CCCCN1)c1nnn[nH]1: O=S(=O)(c1nnn[n-]1)N(COC1CCCCN1)c1nnn[nH]1, 127.7
- O=S(=O)(c1nnn[nH]1)N(COC1CCCCN1)C1=NN=N[N]1: O=S(=O)(c1nnn[nH]1)N(COC1CCCCN1)c1nnn[n-]1, 115.0
- [NH]c1cccc2ccc(Cl)cc12: [NH-]c1cccc2ccc(Cl)cc12, 46.0